Distorted molecules, computed positions (Å) and forces (eV/Å, ±0.009). Atoms in the order of the SMILES, hydrogens last

**O=C(COS(=O)(=O)O)OCc1ccccc1**

Energy above the relaxed shape: 2.259 eV

atom x y z Fx Fy Fz
O1 1.551 0.569 -0.141 -1.472 1.037 0.361
C2 0.612 1.323 0.072 -0.004 -2.215 0.998
C3 0.335 2.641 -0.618 -1.663 -1.599 0.083
O4 1.225 2.812 -1.650 0.614 1.087 -2.128
S5 2.733 3.225 -1.379 -1.827 -8.352 9.352
O6 3.250 4.049 -2.271 2.507 4.669 -6.109
O7 2.820 3.473 0.035 -0.521 0.871 -0.925
O8 3.399 1.766 -1.507 0.971 1.987 -2.091
O9 -0.354 1.000 1.023 0.579 7.739 -5.816
C10 -0.244 -0.075 1.668 0.916 -7.886 4.772
C11 -0.970 -1.311 1.037 4.889 0.833 -0.816
C12 -2.276 -1.504 1.127 -2.132 -1.667 -1.051
C13 -2.920 -2.553 0.402 0.255 -0.140 0.083
C14 -2.196 -3.413 -0.417 2.088 3.704 2.632
C15 -0.798 -3.140 -0.450 0.590 -3.403 -2.719
C16 -0.148 -2.181 0.226 -0.979 1.988 1.330
H17 0.390 3.385 0.127 0.011 1.090 0.702
H18 -0.697 2.602 -1.076 1.136 0.090 0.585
H19 2.988 1.053 -1.007 -0.850 0.395 0.464
H20 0.815 -0.337 1.988 -0.961 0.109 -0.879
H21 -0.719 0.076 2.614 -0.544 0.172 0.818
H22 -2.861 -0.875 1.722 -0.874 0.885 0.815
H23 -3.981 -2.687 0.520 -0.213 0.025 0.029
H24 -2.603 -4.204 -0.899 -1.174 -2.128 -1.500
H25 -0.151 -3.806 -1.116 -1.026 0.829 0.916
H26 0.919 -1.997 0.118 -0.314 -0.121 0.093

**CC(=O)C(=O)/C=C\[C@H](O)[S@@](C)=O**

Energy above the relaxed shape: 0.384 eV

atom x y z Fx Fy Fz
C1 -2.924 1.529 2.257 -0.734 1.252 0.842
C2 -1.470 1.271 2.279 2.318 0.773 1.943
O3 -0.680 1.689 3.148 -1.668 -0.644 -1.438
C4 -0.897 0.471 1.116 0.175 0.820 1.231
O5 -1.664 0.265 0.221 -0.680 -0.820 -1.788
C6 0.518 0.115 1.183 0.136 0.356 0.902
C7 1.112 -0.737 0.359 1.132 -1.221 -1.238
C8 0.513 -1.449 -0.836 -0.782 1.674 1.116
O9 1.257 -2.526 -1.189 0.664 -0.509 1.012
S10 0.487 -0.302 -2.326 -0.790 -1.600 -0.989
C11 2.198 0.160 -2.335 -1.150 1.512 1.658
O12 0.349 -1.386 -3.407 0.248 1.223 0.950
H13 -3.465 0.602 2.231 -0.234 -0.501 -0.127
H14 -3.233 2.091 3.177 0.430 -0.460 -0.940
H15 -3.210 2.089 1.352 0.163 -0.218 0.347
H16 1.078 0.526 2.026 -0.264 -0.071 -0.365
H17 2.188 -0.977 0.489 -0.788 0.194 0.036
H18 -0.570 -1.629 -0.664 0.540 -0.107 -0.281
H19 1.050 -2.699 -2.101 -0.316 -0.261 -1.213
H20 2.355 0.631 -3.252 0.354 0.677 -1.509
H21 2.789 -0.675 -2.205 1.276 -1.769 0.173
H22 2.354 0.892 -1.522 -0.030 -0.301 -0.325

**O=C(Cc1ccc([N+](=O)[O-])cc1)SCB(O)O**

Energy above the relaxed shape: 0.717 eV

atom x y z Fx Fy Fz
O1 -0.477 0.651 -2.211 0.049 -0.259 0.210
C2 -1.074 0.946 -1.205 -0.200 0.637 -0.752
C3 -2.013 0.007 -0.488 0.819 1.247 2.609
C4 -1.188 -1.091 0.166 -1.190 0.690 -2.119
C5 -0.961 -1.112 1.491 -0.715 1.909 3.778
C6 -0.249 -2.091 2.097 1.951 -1.997 0.696
C7 0.296 -3.128 1.271 -0.224 0.999 3.845
N8 1.084 -4.172 1.945 0.811 -1.285 -2.754
O9 1.534 -5.067 1.184 -0.633 0.998 1.118
O10 1.310 -4.103 3.120 -0.053 0.195 1.174
C11 0.107 -3.144 -0.039 -0.859 0.522 -3.093
C12 -0.664 -2.086 -0.603 1.069 -1.671 -0.745
S13 -1.017 2.587 -0.513 -0.230 -0.386 0.197
C14 0.125 3.392 -1.626 1.716 -0.749 0.609
B15 1.456 3.904 -0.843 -1.220 -0.371 -0.870
O16 2.203 4.836 -1.442 -0.800 0.312 -1.321
O17 1.830 3.425 0.344 2.482 2.058 -0.383
H18 -2.587 0.598 0.300 0.681 -0.849 -0.957
H19 -2.687 -0.393 -1.176 -1.052 -0.610 -1.196
H20 -1.362 -0.321 2.188 0.332 -0.729 -1.112
H21 0.030 -2.101 3.179 -0.578 0.064 -1.160
H22 0.512 -3.926 -0.679 -0.101 0.243 0.292
H23 -0.792 -2.092 -1.675 -0.124 0.101 0.002
H24 -0.363 4.202 -2.102 -0.497 0.650 -0.613
H25 0.440 2.627 -2.374 -0.353 0.502 0.367
H26 2.964 5.102 -0.972 1.130 0.301 0.789
H27 1.290 2.788 0.685 -2.213 -2.518 1.389

**C=CCCOC(=O)/C=C\C#CC**

Energy above the relaxed shape: 2.110 eV

atom x y z Fx Fy Fz
C1 0.773 -2.555 1.716 -7.322 5.736 -4.091
C2 0.606 -1.644 0.639 1.103 -1.832 2.037
C3 1.714 -1.231 -0.334 0.873 -2.697 3.354
C4 1.961 0.186 -0.375 3.039 3.082 3.228
O5 0.851 0.917 -0.673 -2.152 1.411 -2.848
C6 0.663 1.072 -2.067 -1.423 0.178 4.118
O7 1.444 0.655 -2.834 1.295 -0.489 -2.089
C8 -0.617 1.731 -2.341 1.240 0.416 -2.874
C9 -1.732 1.796 -1.668 -2.304 -0.332 4.041
C10 -1.908 1.338 -0.253 -0.201 -0.382 1.805
C11 -2.063 1.015 0.950 0.654 2.377 -9.048
C12 -2.288 0.532 2.177 -1.536 -3.677 4.414
H13 -0.128 -2.716 2.323 0.892 -0.305 -0.104
H14 1.640 -2.924 1.831 5.983 -2.988 1.347
H15 -0.334 -1.167 0.430 -0.435 -0.027 0.235
H16 2.650 -1.747 0.018 -0.676 0.434 -0.474
H17 1.485 -1.617 -1.262 -0.465 -0.720 -2.243
H18 2.225 0.648 0.677 -0.272 -1.430 -1.539
H19 2.832 0.506 -0.973 -0.445 -0.519 -0.175
H20 -0.678 2.120 -3.359 0.210 -0.140 0.194
H21 -2.645 2.263 -2.070 0.725 -0.274 -0.046
H22 -2.965 -0.410 2.297 1.036 1.565 -0.685
H23 -1.364 0.269 2.629 0.984 -0.498 0.548
H24 -2.692 1.248 2.829 -0.805 1.115 0.893